# Calculated bonds broken and formed (gas phase, 298.15 K, bond dissociation enthalpies in kJ/mol, ±2 kJ/mol)

CC(=O)Oc1ccc(CN)cn1 + methane (C) -> COc1ccc(CN)cn1 + acetaldehyde (CC=O): ΔH 94.6 kJ/mol
  broken: O-C in CC(=O)Oc1ccc(CN)cn1 331.2, C-H in methane (C) 438.0
  formed: O-C in COc1ccc(CN)cn1 301.7, C-H in acetaldehyde (CC=O) 372.9